Enthalpies of isomers, calculated (gas phase, 298.15 K, ±0.8 kJ/mol)

C7H12O2

isomer: relative enthalpy (kJ/mol)
- OOC/C=C\C1CCC1: 4.9
- OOC/C=C/C1CCC1: 0.0

C6H8OS

- C=C(C=O)/C=C\SC: 3.3
- C=C(C=O)/C=C/SC: 0.0